Geometry and vibrations, calculated (isolated molecules, Å, at the energy minimum):

**CN(C)c1cc([Si](C)(C)C)c2ccccc2n1, C14H20N2Si**

Vibrational wavenumbers, cm⁻¹: 42, 50, 73, 88, 104, 126, 130, 134, 140, 168, 175, 180, 196, 203, 209, 229, 250, 262, 316, 338, 365, 402, 435, 517, 536, 540, 565, 587, 629, 646, 682, 698, 703, 705, 729, 761, 773, 785, 797, 833, 863, 865, 877, 880, 882, 886, 968, 995, 997, 1015, 1048, 1087, 1131, 1144, 1162, 1169, 1205, 1241, 1277, 1284, 1288, 1292, 1298, 1310, 1378, 1402, 1419, 1441, 1448, 1457, 1461, 1462, 1469, 1472, 1478, 1480, 1489, 1502, 1509, 1517, 1541, 1542, 1599, 1626, 1658, 2996, 3006, 3026, 3029, 3029, 3093, 3105, 3106, 3107, 3109, 3113, 3123, 3123, 3139, 3165, 3180, 3190, 3201, 3208, 3217
Zero-point energy: 194.2 kcal/mol
Entropy at 298.15 K (vibrations below 60 cm^-1 counted as 60): 585.5 J/(mol K)
Rotational constants (GHz): 0.486, 0.378, 0.229

37
CN(C)c1cc([Si](C)(C)C)c2ccccc2n1 C14H20N2Si
N -0.223 -3.217 0.333
H 0.012 -0.036 -3.487
Si -0.381 1.623 -1.670
C -0.034 -1.876 0.572
C 1.169 2.611 -2.012
C 0.248 0.826 1.089
H -0.966 1.320 -4.037
C -0.204 -3.713 -1.027
C -0.797 0.637 -3.202
C 0.754 2.510 2.766
C -0.097 0.423 -0.244
H 0.272 2.961 0.747
C -1.822 2.750 -1.288
H -0.484 -1.270 -1.468
H 0.930 -0.617 4.100
C -0.229 -0.921 -0.479
C 0.943 1.497 3.727
H 1.211 1.761 4.740
H -1.656 3.362 -0.402
C 0.414 2.176 1.477
H -0.217 -5.125 1.138
H 1.997 1.945 -2.260
H 1.478 3.220 -1.164
H -2.726 2.163 -1.118
C 0.438 -0.188 2.060
H -0.158 -3.809 2.328
H -1.705 0.046 -3.073
H -0.988 -3.254 -1.625
C 0.789 0.177 3.381
N 0.307 -1.517 1.792
H 1.009 3.276 -2.863
H -0.397 -4.782 -1.002
H 0.757 -3.548 -1.525
H 1.292 -4.228 1.421
H -2.011 3.419 -2.129
C 0.202 -4.147 1.363
H 0.876 3.547 3.044

**CN(C)c1cc([Si](C)(C)C)co1, C9H17NOSi**

Vibrational wavenumbers, cm⁻¹: 24, 54, 75, 88, 143, 148, 165, 168, 174, 189, 197, 212, 221, 253, 285, 311, 349, 390, 428, 512, 621, 628, 654, 676, 694, 704, 705, 755, 766, 770, 778, 862, 863, 865, 929, 971, 1000, 1083, 1125, 1133, 1140, 1183, 1213, 1243, 1269, 1287, 1287, 1294, 1343, 1405, 1446, 1457, 1460, 1461, 1469, 1470, 1471, 1478, 1496, 1504, 1509, 1521, 1567, 1641, 2975, 2983, 3026, 3026, 3027, 3092, 3102, 3107, 3109, 3110, 3113, 3114, 3115, 3138, 3162, 3257, 3277
Zero-point energy: 153.4 kcal/mol
Entropy at 298.15 K (vibrations below 60 cm^-1 counted as 60): 518.6 J/(mol K)
Rotational constants (GHz): 1.710, 0.401, 0.366

29
CN(C)c1cc([Si](C)(C)C)co1 C9H17NOSi
C 1.039 -3.451 -0.131
H -0.998 2.229 3.467
H -0.302 -1.684 2.058
H 1.823 -3.270 0.605
C 2.149 -1.222 -1.927
C -0.818 3.001 2.726
H -0.028 3.737 0.152
H -1.584 -2.652 -1.891
C -0.008 -0.624 0.113
C -0.745 1.289 1.049
H -0.963 -1.344 -2.893
N -1.234 2.528 1.414
O -0.793 0.325 2.005
H -1.566 4.442 0.695
H -1.566 3.176 -0.538
H 2.540 -1.930 -2.659
H 2.939 -1.009 -1.205
H -0.333 -2.979 -3.095
C -0.338 -0.825 1.413
H 1.388 -4.233 -0.807
Si 0.628 -1.896 -1.078
C -0.684 -2.253 -2.359
H -1.410 3.877 2.982
H 1.920 -0.293 -2.452
H 0.245 3.273 2.746
C -1.082 3.523 0.372
H -0.113 1.326 -1.035
C -0.269 0.781 -0.121
H 0.164 -3.837 0.395

**CN(C)c1cc2c(N)cncc2c(/C=N/O)n1, C11H13N5O**

Vibrational wavenumbers, cm⁻¹: 28, 53, 68, 101, 119, 131, 163, 169, 181, 214, 234, 276, 293, 320, 330, 339, 355, 365, 426, 463, 494, 496, 536, 571, 589, 611, 667, 701, 723, 744, 751, 785, 837, 881, 898, 911, 958, 971, 983, 994, 1038, 1087, 1116, 1132, 1149, 1162, 1189, 1241, 1248, 1278, 1293, 1325, 1347, 1395, 1399, 1404, 1443, 1448, 1461, 1464, 1490, 1498, 1506, 1518, 1526, 1549, 1598, 1623, 1653, 1669, 1679, 2986, 3002, 3083, 3108, 3142, 3144, 3153, 3177, 3232, 3236, 3537, 3634, 3837
Zero-point energy: 150.0 kcal/mol
Entropy at 298.15 K (vibrations below 60 cm^-1 counted as 60): 529.5 J/(mol K)
Rotational constants (GHz): 0.502, 0.432, 0.234

30
CN(C)c1cc2c(N)cncc2c(/C=N/O)n1 C11H13N5O
H 1.108 0.040 2.041
C 1.239 -0.308 -0.080
N -3.620 0.407 0.962
H 3.434 0.565 -1.704
N -0.927 0.567 3.484
N -2.422 -0.005 -3.037
H -1.537 0.915 4.207
C -0.726 -0.197 -1.307
H -0.086 1.122 3.450
H -3.539 0.775 2.999
C 0.578 -0.010 1.105
H 2.702 -0.972 -2.174
O -2.569 -0.173 -4.414
H 3.355 0.758 1.327
H -3.487 0.070 -4.559
H 4.401 -0.593 0.857
C -1.573 0.462 2.245
N 0.582 -0.371 -1.265
C -2.931 0.178 -0.132
H 3.012 -0.886 1.897
C 3.372 -0.303 1.051
H -0.493 -0.600 -3.428
N 2.585 -0.577 -0.129
C -1.516 0.056 -0.147
H 4.244 -0.964 -1.305
C -1.227 -0.292 -2.689
H -3.486 0.081 -1.051
C -0.814 0.169 1.076
C -2.936 0.562 2.123
C 3.277 -0.476 -1.402

**CN(C)c1cc2c[nH]cc2cc1C(=O)NC(F)(F)c1ccccc1, C18H17F2N3O**

Vibrational wavenumbers, cm⁻¹: 20, 22, 25, 56, 85, 89, 102, 118, 131, 170, 195, 204, 232, 235, 258, 306, 319, 323, 344, 355, 367, 385, 407, 410, 437, 458, 486, 503, 539, 585, 591, 611, 625, 637, 645, 651, 670, 699, 706, 732, 748, 749, 762, 777, 783, 796, 818, 858, 870, 893, 916, 938, 939, 955, 990, 1007, 1019, 1043, 1068, 1074, 1080, 1085, 1097, 1122, 1130, 1145, 1154, 1174, 1190, 1197, 1200, 1216, 1230, 1258, 1267, 1293, 1325, 1328, 1346, 1350, 1356, 1404, 1438, 1446, 1472, 1486, 1489, 1496, 1502, 1509, 1521, 1529, 1536, 1557, 1569, 1574, 1640, 1659, 1678, 1747, 2976, 2990, 3086, 3091, 3137, 3140, 3181, 3189, 3198, 3198, 3206, 3208, 3224, 3273, 3277, 3392, 3676
Zero-point energy: 203.0 kcal/mol
Entropy at 298.15 K (vibrations below 60 cm^-1 counted as 60): 616.2 J/(mol K)
Rotational constants (GHz): 0.429, 0.142, 0.117

41
CN(C)c1cc2c[nH]cc2cc1C(=O)NC(F)(F)c1ccccc1 C18H17F2N3O
H 2.795 2.541 -0.299
N 0.568 -2.962 4.635
C -2.877 1.966 -2.899
H 4.399 0.316 0.905
C 3.768 0.123 0.028
N 0.045 0.687 -1.196
O -1.728 0.973 0.195
C -0.590 0.583 0.017
C 1.633 -0.218 1.149
C 2.347 1.984 0.522
H 3.795 -0.940 -0.199
H -1.267 -1.015 -2.887
H 3.313 -1.070 2.147
H -5.285 -0.113 -4.069
C 1.753 -2.587 4.063
N 2.393 0.552 0.215
F -0.484 2.785 -1.936
C 1.441 -1.730 3.020
H 2.694 -2.945 4.440
H 1.318 2.314 0.639
C -0.493 1.459 -2.254
H -3.462 -1.757 -3.757
F 0.402 1.335 -3.279
H 4.187 0.674 -0.813
H 2.893 2.206 1.447
C -1.858 1.039 -2.725
C -3.299 -0.715 -3.520
C -2.067 -0.301 -3.034
H 0.494 -3.582 5.419
H -4.908 2.266 -3.513
H -1.667 -0.695 1.924
C -0.498 -2.389 4.011
C -0.592 -0.791 2.002
C 0.013 -1.602 2.988
C 0.185 -0.132 1.087
C -4.324 0.210 -3.695
H -2.711 3.001 -2.643
H 1.057 0.570 -1.173
C -4.111 1.547 -3.384
C 2.237 -1.007 2.091
H -1.507 -2.578 4.331

**CN(C)c1cc2c[nH]nc2c(S(N)(=O)=O)n1, C8H11N5O2S**

Vibrational wavenumbers, cm⁻¹: 43, 57, 90, 98, 124, 157, 194, 207, 237, 247, 274, 289, 303, 359, 363, 385, 424, 464, 493, 516, 544, 590, 614, 623, 678, 685, 688, 702, 755, 783, 794, 823, 866, 894, 957, 986, 1026, 1085, 1087, 1122, 1130, 1162, 1181, 1207, 1220, 1252, 1291, 1300, 1350, 1392, 1414, 1433, 1444, 1465, 1490, 1499, 1503, 1510, 1518, 1527, 1542, 1579, 1602, 1669, 2975, 2996, 3082, 3104, 3138, 3182, 3231, 3277, 3494, 3626, 3660
Zero-point energy: 130.2 kcal/mol
Entropy at 298.15 K (vibrations below 60 cm^-1 counted as 60): 504.3 J/(mol K)
Rotational constants (GHz): 0.647, 0.433, 0.276

27
CN(C)c1cc2c[nH]nc2c(S(N)(=O)=O)n1 C8H11N5O2S
C -0.893 -0.662 1.271
C -0.213 -1.137 -1.035
O -1.564 2.294 2.451
H 1.962 0.164 -3.957
H -2.026 -3.478 0.036
N 0.487 0.879 0.103
C 1.516 1.917 -2.181
H -2.654 -2.878 2.394
N 1.304 0.485 -2.027
H 1.493 -1.300 -3.097
H -0.813 0.189 3.929
N -1.607 -1.160 2.299
H 1.703 2.367 -1.215
H 0.833 0.568 4.007
C -0.910 -1.509 0.135
C -1.706 -2.582 0.534
C -0.174 0.556 1.170
C 0.501 0.050 -0.992
C 1.237 -0.254 -3.264
N -2.072 -2.308 1.805
O 0.909 2.602 2.394
N -0.105 0.911 3.861
H 2.380 2.068 -2.824
H 0.648 2.408 -2.636
S -0.240 1.772 2.485
H -0.239 -1.755 -1.917
H 0.244 -0.208 -3.730

**CN(C)c1cc2cc(S(C)(=O)=O)ccc2cn1, C12H14N2O2S**

Vibrational wavenumbers, cm⁻¹: 31, 48, 74, 87, 106, 128, 172, 188, 196, 211, 232, 242, 300, 310, 318, 352, 371, 432, 444, 476, 491, 499, 525, 544, 614, 634, 639, 702, 725, 772, 786, 803, 825, 834, 914, 926, 954, 957, 974, 980, 983, 1001, 1087, 1096, 1129, 1145, 1166, 1184, 1189, 1199, 1268, 1274, 1301, 1347, 1351, 1357, 1378, 1401, 1427, 1443, 1454, 1459, 1462, 1476, 1490, 1499, 1511, 1515, 1528, 1545, 1616, 1631, 1671, 2988, 2999, 3059, 3086, 3104, 3140, 3144, 3165, 3176, 3181, 3183, 3196, 3211, 3219
Zero-point energy: 154.8 kcal/mol
Entropy at 298.15 K (vibrations below 60 cm^-1 counted as 60): 531.6 J/(mol K)
Rotational constants (GHz): 1.123, 0.200, 0.177

31
CN(C)c1cc2cc(S(C)(=O)=O)ccc2cn1 C12H14N2O2S
H 0.043 4.376 1.916
C -0.114 -1.488 -0.377
O 1.679 -4.520 -1.734
H -0.111 3.586 3.491
C 0.783 -2.149 -1.172
C 1.983 -1.550 -1.628
H 2.675 -2.129 -2.223
N -1.211 2.711 1.904
H 3.161 0.229 -1.594
H 0.550 -3.174 -3.911
C 0.151 -0.146 0.007
H -1.116 -3.059 -3.253
H -1.007 -1.994 -0.035
H -2.992 1.610 1.839
C 1.342 0.461 -0.455
C -0.712 0.594 0.834
C 1.576 1.792 -0.040
H -1.609 0.125 1.205
S 0.434 -3.815 -1.645
C 2.249 -0.256 -1.270
H -0.405 -4.657 -3.629
O -0.626 -4.306 -0.814
H -1.459 4.541 2.841
H 2.486 2.291 -0.360
N 0.769 2.487 0.721
C -0.647 3.867 2.577
C -0.202 -3.645 -3.285
H -2.912 2.868 3.066
H -2.033 1.349 3.308
C -2.339 2.094 2.564
C -0.386 1.906 1.155